Computed positions (Å) and forces (kcal/mol/Å, ±0.2), distorted molecules. Atoms in the order of the SMILES, hydrogens last

**O=C[C@H](CCF)C(F)F**

Energy above the relaxed shape: 5.8 kcal/mol

{"atoms": ["O", "C", "C", "C", "C", "F", "C", "F", "F", "H", "H", "H", "H", "H", "H", "H"],
 "positions": [[1.187, -1.496, 1.25], [0.632, -0.437, 1.475], [-0.056, 0.363, 0.446], [0.072, -0.262, -0.922], [-0.779, -1.489, -1.145], [-2.153, -1.139, -0.95], [0.351, 1.786, 0.445], [0.161, 2.323, 1.706], [1.71, 1.835, 0.222], [0.628, -0.033, 2.513], [-1.168, 0.365, 0.717], [-0.194, 0.491, -1.724], [1.053, -0.524, -1.132], [-0.689, -1.899, -2.148], [-0.571, -2.262, -0.403], [-0.127, 2.381, -0.336]],
 "forces": [[-9.3, 14.5, 0.0], [23.6, -20.2, 31.9], [-58.5, -12.3, -11.4], [-43.1, 26.0, -34.0], [-23.6, 2.4, 17.7], [20.2, -4.0, -6.1], [28.4, 10.3, 18.7], [-2.5, -1.5, -24.8], [-10.1, 5.1, -0.3], [-1.5, -1.9, -9.5], [28.8, 0.2, -4.3], [1.8, -15.2, 20.0], [45.9, -11.9, -4.0], [0.6, 3.6, 0.3], [1.2, 1.7, -3.9], [-1.9, 3.2, 9.8]]}

**C/N=C(\CCCl)C(F)(F)F**

Energy above the relaxed shape: 6.4 kcal/mol

{"atoms": ["C", "N", "C", "C", "C", "Cl", "C", "F", "F", "F", "H", "H", "H", "H", "H", "H", "H"],
 "positions": [[0.742, 1.933, 0.79], [0.319, 1.443, -0.507], [-0.287, 0.338, -0.605], [-0.658, -0.644, 0.482], [0.545, -1.488, 0.871], [0.117, -2.607, 2.191], [-0.686, -0.094, -2.005], [-0.271, 0.722, -2.954], [-1.913, -0.188, -2.088], [-0.185, -1.317, -2.261], [0.423, 1.335, 1.644], [1.829, 1.994, 0.785], [0.366, 2.948, 0.902], [-1.459, -1.294, 0.136], [-1.028, -0.111, 1.357], [1.364, -0.872, 1.232], [0.89, -2.091, 0.038]],
 "forces": [[-0.8, 1.3, -0.5], [1.3, 0.9, 2.0], [9.3, 1.0, 0.1], [-0.5, 0.6, 1.4], [-0.2, 0.3, -0.2], [-0.1, -0.1, 0.1], [98.1, 9.8, 14.8], [12.7, 7.6, -7.7], [-133.4, -9.4, -8.4], [13.1, -10.4, -1.9], [-0.2, -0.4, 0.5], [0.2, -0.1, -0.1], [0.2, -0.2, 0.3], [0.2, -0.3, 0.2], [0.1, -0.4, -0.5], [-0.1, 0.0, 0.0], [0.1, -0.2, -0.2]]}

**C=COCCCl**

Energy above the relaxed shape: 43.0 kcal/mol

{"atoms": ["C", "C", "O", "C", "C", "Cl", "H", "H", "H", "H", "H", "H", "H"],
 "positions": [[-1.355, -1.479, 0.98], [-1.215, -0.172, 1.2], [-0.369, 0.683, 0.574], [0.453, 0.113, -0.427], [1.1, 1.109, -1.212], [2.364, 0.607, -2.246], [-2.077, -2.021, 1.567], [-0.785, -2.024, 0.246], [-1.797, 0.354, 1.942], [1.093, -0.663, 0.002], [-0.158, -0.335, -1.214], [0.659, 2.005, -1.433], [1.904, 1.688, -0.209]],
 "forces": [[0.2, 0.1, 0.1], [0.3, -1.9, -1.1], [8.1, 7.2, -7.3], [-54.3, -53.4, -7.8], [143.9, 73.8, 128.4], [5.2, -17.6, -30.9], [-0.3, -0.2, 0.7], [-0.2, 0.0, -0.3], [0.6, 0.3, -0.2], [4.7, 6.5, -4.3], [-17.0, -23.8, 10.4], [-42.1, 35.6, -31.6], [-49.2, -26.6, -56.0]]}